Computed deprotonation enthalpies (gas phase, 298.15 K, from a machine-learned potential, ±0.5 kcal/mol)

O=CCC=CCS:

ion formed: atom, deprotonation enthalpy (kcal/mol)
- O=C[CH-]C=CCS: C, 344.7
- O=CCC=CC[S-]: S, 347.2

O=CCC=CC[N+](=O)[O-]:

- O=CCC=C[CH-][N+](=O)[O-]: C, 336.4
- O=C[CH-]C=CC[N+](=O)[O-]: C, 338.2

O=[N+]([O-])CC=CCCO:

- O=[N+]([O-])[CH-]C=CCCO: C, 340.2
- O=[N+]([O-])CC=CCC[O-]: O, 362.9

O=[N+]([O-])CC=CCCl:

- O=[N+]([O-])[CH-]C=CCCl: C, 335.1

O=[N+]([O-])CC=CCS:

- O=[N+]([O-])[CH-]C=CCS: C, 338.8
- O=[N+]([O-])CC=CC[S-]: S, 343.3